**Tautomeric equilibria, calculated (isolated molecules, 298.15 K, ±0.4 to 1 kcal/mol)**

tautomer A: tautomer B; ΔH (A to B) (kcal/mol); ΔG (A to B) (kcal/mol); B at equilibrium (%)
- CC(=O)OC(C=[N+]([O-])O)OC(F)(F)F: CC(=O)OC(C[N+](=O)[O-])OC(F)(F)F; -13.6; -13.4; >99
- C=C(O)OC(C[N+](=O)[O-])OC(F)(F)F: CC(=O)OC(C[N+](=O)[O-])OC(F)(F)F; -26.9; -27.4; >99
- C=C(O)OC(C=[N+]([O-])O)OC(F)(F)F: CC(=O)OC(C[N+](=O)[O-])OC(F)(F)F; -37.9; -39.0; >99
- N#CC=C(O)NCBr: N#CCC(=O)NCBr; -13.6; -14.0; >99
- N#CCC(O)=NCBr: N#CCC(=O)NCBr; -14.8; -15.0; >99
- CC(=O)c1cc(=N)[nH]o1: CC(=O)c1cc(N)no1; -21.0; -21.1; >99
- C=C(O)c1cc(=N)[nH]o1: CC(=O)c1cc(N)no1; -30.2; -30.9; >99
- C=C(O)c1cc(N)no1: CC(=O)c1cc(N)no1; -10.7; -11.3; >99
- O=S(=O)(N=C(O)NC1CCCSCC1)c1c(C(F)(F)F)noc1F: O=C(NC1CCCSCC1)NS(=O)(=O)c1c(C(F)(F)F)noc1F; -3.3; -3.6; >99
- O=S(=O)(NC(O)=NC1CCCSCC1)c1c(C(F)(F)F)noc1F: O=C(NC1CCCSCC1)NS(=O)(=O)c1c(C(F)(F)F)noc1F; -17.3; -16.9; >99
- C=C(O)OCNC(=O)C(N)O: CC(=O)OCNC(=O)C(N)O; -27.9; -28.2; >99
- CC(=O)OCNC(O)C(=N)O: CC(=O)OCNC(=O)C(N)O; -15.7; -15.6; >99
- C=C(O)OCN=C(O)C(N)O: CC(=O)OCNC(=O)C(N)O; -43.4; -44.2; >99
- C=C(O)OCNC(O)C(N)=O: CC(=O)OCNC(=O)C(N)O; -28.3; -28.8; >99
- C=C(O)ONCOc1ccccc1: CC(=O)ONCOc1ccccc1; -27.5; -27.7; >99
- C#Cc1cccc(C(O)=NCCO)c1: C#Cc1cccc(C(=O)NCCO)c1; -11.9; -12.1; >99
- ON=C(CS)c1ccco1: O=NC(CS)c1ccco1; 19.5; 18.7; <1
- CCN=C(O)c1cccc(C#N)c1: CCNC(=O)c1cccc(C#N)c1; -13.1; -13.3; >99
- C=C(O)OCNS(=O)(=O)c1cccc(C=O)c1: CC(=O)OCNS(=O)(=O)c1cccc(C=O)c1; -28.0; -28.2; >99
- C#CC(O)(CNC(=C)O)OC: C#CC(O)(CNC(C)=O)OC; -26.7; -26.9; >99
- C#CC(O)(CN=C(C)O)OC: C#CC(O)(CNC(C)=O)OC; -14.9; -14.7; >99
- OC(O)=C1CC(C2CC2)=C(O)O1: O=C(O)C1CC(C2CC2)C(=O)O1; -46.7; -45.5; >99
- O=C(O)C1CC(C2CC2)=C(O)O1: O=C(O)C1CC(C2CC2)C(=O)O1; -21.9; -22.2; >99
- O=C1OC(=C(O)O)CC1C1CC1: O=C(O)C1CC(C2CC2)C(=O)O1; -23.8; -22.7; >99